## Electron affinities of radicals (computed, gas phase, 298.15 K, from a machine-learned potential, ±0.5 kcal/mol)

radical: anion, electron affinity (kcal/mol)
CC(=O)O[CH]C(=O)Nc1cccc(N(C)C)c1: CC(=O)O[CH-]C(=O)Nc1cccc(N(C)C)c1, 42.7
[CH2]C(=O)c1ccc(CC)[nH]1: [CH2-]C(=O)c1ccc(CC)[nH]1, 45.8
[O]c1ccc2cccc(Cc3ccccc3)c2c1: [O-]c1ccc2cccc(Cc3ccccc3)c2c1, 56.7
[CH2]C(=O)OCC(=O)Nc1cccc(N(C)C)c1: [CH2-]C(=O)OCC(=O)Nc1cccc(N(C)C)c1, 58.9
CCC1=CC=C(C(C)=O)[N]1: CCc1ccc(C(C)=O)[n-]1, 62.3
Nc1ccncc1C[O]: Nc1ccncc1C[O-], 62.8
[NH]c1ccncc1CO: [NH-]c1ccncc1CO, 63.2
[CH2]C(=O)Oc1ccc(C#N)cn1: [CH2-]C(=O)Oc1ccc(C#N)cn1, 64.0
CC(=O)OCC(=O)[N]c1cccc(N(C)C)c1: CC(=O)OCC(=O)[N-]c1cccc(N(C)C)c1, 65.7